Acidities (calculated, gas phase, 298.15 K, ±0.019 eV)

O=C(O)OCCO:

| ion formed | atom | deprotonation enthalpy (eV) |
| --- | --- | --- |
| O=C([O-])OCCO | O | 14.308 |

CC(=N)OC(C)=O:

| ion formed | atom | deprotonation enthalpy (eV) |
| --- | --- | --- |
| [CH2-]C(=O)OC(C)=N | C | 15.558 |